Distorted molecules: calculated positions (Å) and forces (kJ/mol/Å, ±0.9); atoms in the order of the SMILES, hydrogens last

# NC[C@@H]([SiH3])CBr

Energy above the relaxed shape: 332.0 kJ/mol

atom x y z Fx Fy Fz
N1 -0.517 -1.230 -1.416 -719.3 -41.9 1284.7
C2 -1.062 0.172 -0.707 -88.5 -353.7 -64.0
C3 -0.101 0.530 0.433 -106.6 242.9 -171.9
Si4 0.116 -0.675 1.810 -66.5 -257.3 -569.8
C5 1.224 0.912 -0.162 -127.4 86.1 -50.1
Br6 1.176 2.376 -1.573 -4.7 -49.4 76.2
H7 0.087 -0.905 -1.871 1033.4 469.9 -966.3
H8 -1.333 -1.576 -1.650 -370.8 -226.6 -270.1
H9 -1.208 0.897 -1.590 25.6 -67.1 186.5
H10 -2.050 -0.232 -0.275 118.2 118.0 -68.7
H11 -0.512 1.458 0.869 4.9 -11.3 8.7
H12 0.457 -0.231 2.939 177.5 261.9 541.5
H13 -1.105 -1.341 1.942 -149.4 -86.2 24.6
H14 1.124 -1.592 1.300 36.6 -39.8 14.1
H15 1.640 0.128 -0.712 87.7 -111.8 -50.6
H16 1.817 1.275 0.614 149.2 66.1 75.3

# CC(C)[C@@H]1O[C@@H]1CCO

Energy above the relaxed shape: 221.7 kJ/mol

atom x y z Fx Fy Fz
C1 2.352 1.014 -0.621 231.6 158.0 -260.8
C2 1.313 0.359 0.154 -170.7 59.6 298.1
C3 1.883 -0.220 1.542 37.5 155.7 -261.6
C4 0.676 -0.790 -0.520 -483.8 283.1 -92.0
O5 -0.340 -0.320 -1.664 62.2 -135.2 279.6
C6 -0.852 -1.047 -0.386 523.5 -56.5 -313.9
C7 -1.667 -0.353 0.515 -579.8 -117.5 213.4
C8 -3.074 0.137 -0.237 275.7 -471.3 45.2
O9 -2.695 1.148 -0.981 242.9 374.0 -412.3
H10 3.148 0.281 -0.919 -53.7 57.3 4.8
H11 2.898 1.836 -0.074 -69.9 -83.3 -29.4
H12 1.950 1.517 -1.595 58.4 -103.3 159.6
H13 0.539 1.195 0.353 85.9 -153.1 3.0
H14 2.581 -1.009 1.329 23.5 -42.2 1.8
H15 2.385 0.564 2.059 59.6 61.2 28.2
H16 1.118 -0.521 2.162 -167.8 -99.0 113.0
H17 1.334 -1.499 -0.851 115.4 -199.6 -90.1
H18 -1.068 -2.065 -0.661 -53.6 -10.1 2.7
H19 -2.093 -1.096 1.312 114.6 105.7 -105.0
H20 -1.303 0.502 0.997 74.7 104.1 51.0
H21 -3.385 -0.797 -0.896 -3.4 148.9 142.3
H22 -3.791 0.418 0.522 -30.5 6.3 -13.4
H23 -1.813 1.031 -1.578 -292.6 -42.7 235.6

# C=CC(=C)/C=C\c1ccncc1

Energy above the relaxed shape: 37.6 kJ/mol

atom x y z Fx Fy Fz
C1 2.173 2.157 1.612 0.7 0.9 0.6
C2 1.859 2.131 0.312 0.0 0.8 0.0
C3 0.557 1.724 -0.217 1.4 -1.0 5.4
C4 0.358 1.620 -1.539 -2.2 -1.1 -5.5
C5 -0.544 1.479 0.740 2.4 1.9 -1.8
C6 -1.243 0.346 0.883 17.6 -4.7 -0.6
C7 -1.003 -0.935 0.196 -235.7 10.1 4.4
C8 0.190 -1.483 -0.090 538.2 348.3 183.3
C9 0.414 -2.655 -0.691 -59.9 -197.0 -102.3
N10 -0.612 -3.418 -1.081 -16.8 -44.2 -22.8
C11 -1.834 -2.947 -0.822 6.5 -4.7 -2.0
C12 -2.078 -1.735 -0.188 -47.0 8.8 5.2
H13 3.156 2.462 1.942 -1.6 -0.6 -0.5
H14 1.458 1.870 2.371 0.4 -0.8 0.0
H15 2.602 2.413 -0.424 -0.2 0.2 -0.1
H16 1.159 1.824 -2.237 -1.3 -0.4 1.5
H17 -0.602 1.326 -1.940 2.0 0.6 0.1
H18 -0.818 2.322 1.366 -0.4 -0.9 -0.9
H19 -2.081 0.353 1.570 1.3 -3.2 -2.4
H20 1.153 -0.871 0.240 -197.4 -126.1 -68.8
H21 1.402 -3.052 -0.893 -2.8 18.0 9.6
H22 -2.661 -3.572 -1.133 -1.4 -0.6 -0.4
H23 -3.095 -1.415 -0.003 -3.9 -4.3 -1.8

# CP(C)C[SiH2]O

Energy above the relaxed shape: 351.4 kJ/mol

atom x y z Fx Fy Fz
C1 -1.367 0.999 -0.589 118.2 -1615.7 -1629.3
P2 0.259 0.220 -0.868 -113.0 -52.5 -6.9
C3 1.197 1.737 -1.132 128.6 163.9 173.8
C4 0.536 -0.250 0.917 216.9 -210.2 -206.3
Si5 -0.349 -1.851 1.417 308.8 -32.0 -390.6
O6 0.198 -3.103 0.387 -12.8 125.9 -58.7
H7 -1.517 1.642 -0.096 -318.4 1484.0 1213.4
H8 -1.675 1.350 -1.754 77.5 -52.1 280.1
H9 -2.081 0.106 -0.559 60.2 138.8 68.1
H10 1.100 2.289 -2.128 -22.5 -90.6 145.9
H11 0.976 2.423 -0.184 48.1 -86.2 -211.9
H12 2.262 1.422 -1.015 -49.9 49.1 -23.5
H13 0.214 0.565 1.433 -60.4 224.9 192.5
H14 1.662 -0.383 0.987 -117.3 8.8 37.1
H15 -1.684 -1.672 1.274 -277.0 34.1 -13.8
H16 0.019 -2.252 2.656 60.0 -76.0 256.1
H17 0.392 -2.885 -0.566 -47.1 -14.0 174.2

# C[Si](C)(C)[C@@H]1C=CCCC1

Energy above the relaxed shape: 232.0 kJ/mol

atom x y z Fx Fy Fz
C1 -0.334 -0.232 -2.946 -163.8 -386.7 194.0
Si2 -0.731 0.418 -1.229 -36.6 157.7 -70.5
C3 -2.285 -0.287 -0.536 -130.7 -319.6 -182.4
C4 -0.970 2.392 -1.499 -331.5 -351.4 571.7
C5 0.688 0.015 -0.057 107.7 497.6 -140.3
C6 0.976 -1.332 0.069 -11.3 -500.1 157.5
C7 1.061 -1.967 1.287 136.1 -222.8 -303.6
C8 1.253 -1.302 2.533 -314.5 327.7 230.8
C9 1.468 0.216 2.388 167.5 -132.6 -471.1
C10 0.531 0.746 1.268 57.0 207.5 95.1
H11 -1.167 -0.059 -3.583 -43.8 58.3 -78.1
H12 -0.285 -1.434 -2.940 31.3 251.2 5.6
H13 0.560 0.193 -3.236 177.9 69.0 -109.4
H14 -2.533 0.053 0.444 -43.4 42.1 51.0
H15 -3.182 -0.256 -1.285 141.1 42.1 144.4
H16 -2.160 -1.463 -0.436 2.4 209.1 -4.9
H17 -0.096 2.746 -1.751 415.4 228.3 -168.6
H18 -1.805 2.559 -2.089 -112.3 43.4 -148.6
H19 -1.272 2.816 -0.426 74.7 -71.2 -205.7
H20 1.575 0.532 -0.605 -99.8 -60.9 53.9
H21 0.931 -1.997 -0.812 14.7 46.3 40.5
H22 1.224 -3.090 1.270 -36.7 139.6 -0.6
H23 1.946 -1.583 3.250 163.4 -149.7 70.1
H24 0.288 -1.351 3.128 58.5 -28.4 -40.8
H25 1.398 0.787 3.227 -37.1 116.8 246.1
H26 2.526 0.342 1.975 -101.1 -1.4 58.2
H27 -0.472 0.591 1.662 -33.8 21.3 -11.0
H28 0.707 1.916 1.138 -51.4 -233.1 17.1

# C=C(CO/C=C/C(F)F)C(=O)O

Energy above the relaxed shape: 28.4 kJ/mol

atom x y z Fx Fy Fz
C1 1.932 -1.486 1.450 2.7 145.5 29.1
C2 0.869 -1.600 0.652 131.4 -189.5 78.6
C3 0.118 -0.499 0.066 -228.9 48.6 -21.8
O4 0.629 0.735 0.487 72.9 22.8 20.8
C5 0.051 1.854 0.004 197.8 -52.8 175.7
C6 -0.978 1.910 -0.766 -373.8 25.6 -239.8
C7 -1.567 3.231 -1.176 138.5 44.5 -17.9
F8 -1.540 3.367 -2.550 -7.0 -18.3 50.7
F9 -2.853 3.397 -0.811 -16.3 -31.4 11.6
C10 0.398 -2.980 0.302 -88.6 148.0 -58.7
O11 -0.586 -3.115 -0.393 12.7 -42.0 5.3
O12 1.095 -3.998 0.793 82.2 93.3 57.7
H13 2.261 -0.476 1.739 -5.5 -60.8 -17.5
H14 2.453 -2.324 1.870 -0.9 -26.4 -5.8
H15 0.099 -0.571 -1.022 12.4 1.8 -11.8
H16 -0.969 -0.572 0.381 95.7 -1.9 -28.1
H17 0.554 2.727 0.393 -0.7 7.3 -6.4
H18 -1.560 1.056 -1.158 65.3 38.2 38.0
H19 -0.979 4.070 -0.760 -31.6 -26.3 -18.0
H20 0.654 -4.763 0.476 -58.4 -126.4 -41.7